## Calculated geometry and vibrations (isolated molecules, Å, at the energy minimum)

### C#CC[C@H](C=C)N/C=C\C(C)C, C11H17N

29
C#CC[C@H](C=C)N/C=C\C(C)C
C 0.6723 1.8383 -3.0269
C 0.5370 0.6403 -3.0120
C 0.3653 -0.8101 -2.9343
C -0.3842 -1.2326 -1.6647
C -1.8017 -0.7348 -1.6654
C -2.8640 -1.5326 -1.5783
N 0.3798 -0.7800 -0.5091
C -0.0360 -1.2230 0.7450
C 0.0640 -0.5327 1.8881
C 0.5854 0.8731 1.9888
C 2.1152 0.8975 2.0096
C 0.0203 1.5720 3.2197
H 0.7985 2.8919 -3.0632
H 1.3462 -1.2853 -2.9353
H -0.1838 -1.1579 -3.8092
H -0.4002 -2.3248 -1.6376
H -1.9276 0.3415 -1.7204
H -3.8693 -1.1374 -1.5666
H -2.7522 -2.6077 -1.5131
H 0.5690 0.2127 -0.5472
H -0.4178 -2.2364 0.7486
H -0.2141 -1.0370 2.8048
H 0.2521 1.4317 1.1053
H 2.4901 1.9214 2.0496
H 2.4852 0.3652 2.8869
H 2.5277 0.4107 1.1263
H 0.3792 2.5990 3.2869
H 0.3324 1.0484 4.1251
H -1.0687 1.5886 3.1985

Vibrational wavenumbers, cm⁻¹: 27, 37, 45, 74, 82, 124, 143, 218, 236, 258, 274, 309, 324, 333, 357, 383, 419, 434, 541, 620, 644, 659, 673, 698, 723, 751, 841, 848, 913, 932, 941, 948, 961, 962, 977, 1020, 1058, 1092, 1141, 1143, 1172, 1198, 1204, 1262, 1273, 1304, 1316, 1330, 1339, 1355, 1363, 1399, 1418, 1435, 1465, 1472, 1491, 1494, 1498, 1510, 1519, 1690, 1709, 2173, 2984, 3025, 3029, 3046, 3060, 3099, 3104, 3107, 3110, 3115, 3139, 3153, 3162, 3183, 3234, 3461, 3544
Zero-point energy: 664.6 kJ/mol
Entropy at 298.15 K (vibrations below 60 cm^-1 counted as 60): 499.7 J/(mol K)
Rotational constants (GHz): 1.184, 0.529, 0.434

### NC[N@]1C[C@H]1N, C3H9N3

15
NC[N@]1C[C@H]1N
N 1.7581 -1.4296 -0.5053
C 1.4193 -0.2263 0.2110
N 0.2482 0.4649 -0.3274
C -0.3990 1.3681 0.6371
C -1.0252 0.0824 0.2868
N -2.2179 0.0314 -0.4903
H 1.0103 -2.1065 -0.4304
H 1.8674 -1.2189 -1.4884
H 1.2702 -0.4867 1.2668
H 2.2600 0.4646 0.1557
H -0.7968 2.2827 0.2196
H 0.0554 1.4657 1.6160
H -0.9687 -0.7050 1.0314
H -2.2315 -0.8054 -1.0586
H -2.2497 0.8186 -1.1238

Vibrational wavenumbers, cm⁻¹: 103, 186, 231, 273, 354, 418, 452, 507, 780, 820, 876, 901, 926, 956, 1002, 1092, 1096, 1133, 1155, 1208, 1240, 1296, 1303, 1395, 1401, 1454, 1509, 1523, 1668, 1671, 2982, 3087, 3111, 3128, 3205, 3506, 3507, 3592, 3594
Zero-point energy: 350.8 kJ/mol
Entropy at 298.15 K (vibrations below 60 cm^-1 counted as 60): 335.2 J/(mol K)
Rotational constants (GHz): 6.820, 2.425, 1.964

### C[S@](=O)[C@](O)(C#N)C[Si](C)(C)C, C7H15NO2SSi

27
C[S@](=O)[C@](O)(C#N)C[Si](C)(C)C
C -1.1146 3.0001 2.4317
S -1.0677 1.2104 2.4860
O 0.1648 0.8599 3.2530
C -0.4294 0.8931 0.7323
O 0.8911 1.3324 0.7503
C -1.2167 1.6996 -0.2018
N -1.9052 2.3217 -0.8926
C -0.5740 -0.5988 0.4715
Si 0.3981 -1.2687 -1.0178
C -0.3275 -2.9491 -1.3860
C 0.2005 -0.1449 -2.4913
C 2.1985 -1.4369 -0.5675
H -1.2503 3.3227 3.4610
H -1.9521 3.3235 1.8176
H -0.1675 3.3627 2.0378
H 1.2102 1.1110 1.6498
H -0.2175 -1.1250 1.3641
H -1.6342 -0.8402 0.3587
H 0.2096 -3.4264 -2.2071
H -1.3765 -2.8739 -1.6751
H -0.2640 -3.6106 -0.5208
H 0.6957 -0.5875 -3.3576
H 0.6508 0.8322 -2.3145
H -0.8474 0.0122 -2.7489
H 2.3314 -2.0539 0.3223
H 2.6406 -0.4605 -0.3728
H 2.7533 -1.9051 -1.3822

Vibrational wavenumbers, cm⁻¹: 26, 59, 82, 100, 129, 148, 152, 166, 177, 188, 194, 198, 211, 227, 230, 274, 276, 297, 356, 395, 450, 488, 572, 609, 622, 673, 680, 690, 695, 710, 717, 726, 784, 816, 848, 871, 880, 886, 954, 969, 1051, 1079, 1166, 1234, 1251, 1289, 1293, 1300, 1335, 1434, 1451, 1457, 1458, 1460, 1463, 1466, 1470, 1473, 1480, 2284, 3017, 3027, 3029, 3031, 3049, 3077, 3109, 3109, 3111, 3113, 3120, 3127, 3161, 3162, 3510
Zero-point energy: 557.3 kJ/mol
Entropy at 298.15 K (vibrations below 60 cm^-1 counted as 60): 538.8 J/(mol K)
Rotational constants (GHz): 1.176, 0.461, 0.400

### N#CC/C=C/COc1ccccc1, C11H11NO

24
N#CC/C=C/COc1ccccc1
N -5.5400 0.6288 1.1923
C -4.7795 -0.2413 1.1738
C -3.7869 -1.3135 1.1403
C -2.4194 -0.8426 0.7257
C -2.1117 0.4124 0.4154
C -0.7522 0.8703 0.0067
O 0.1350 -0.2272 0.0035
C 1.4301 0.0190 -0.3428
C 1.9238 1.2697 -0.7004
C 3.2712 1.3995 -1.0376
C 4.1192 0.3038 -1.0207
C 3.6123 -0.9442 -0.6605
C 2.2778 -1.0893 -0.3233
H -3.7440 -1.7700 2.1304
H -4.1411 -2.0878 0.4578
H -1.6551 -1.6064 0.6888
H -2.8689 1.1879 0.4486
H -0.3975 1.6406 0.7000
H -0.7991 1.3214 -0.9903
H 1.2850 2.1386 -0.7232
H 3.6500 2.3729 -1.3158
H 5.1607 0.4146 -1.2841
H 4.2616 -1.8082 -0.6427
H 1.8688 -2.0491 -0.0418

Vibrational wavenumbers, cm⁻¹: 29, 43, 69, 92, 124, 195, 210, 234, 268, 320, 358, 419, 440, 504, 514, 616, 622, 702, 716, 735, 765, 831, 850, 876, 899, 965, 978, 984, 997, 999, 1016, 1047, 1056, 1063, 1103, 1136, 1172, 1196, 1241, 1274, 1284, 1290, 1332, 1339, 1360, 1368, 1425, 1474, 1492, 1510, 1536, 1638, 1654, 1738, 2302, 2998, 3034, 3052, 3088, 3163, 3184, 3191, 3198, 3204, 3212, 3222
Zero-point energy: 508.1 kJ/mol
Entropy at 298.15 K (vibrations below 60 cm^-1 counted as 60): 459.1 J/(mol K)
Rotational constants (GHz): 3.276, 0.276, 0.255